## Calculated electron affinities of radicals (isolated molecules, 298.15 K, machine-learned potential, ±2 kJ/mol)

radical: anion; electron affinity (kJ/mol)
- CC(N)c1snnc1[S]: CC(N)c1snnc1[S-]; 276